Calculated bonds broken and formed (gas phase, 298.15 K, bond dissociation enthalpies in kJ/mol, ±2 kJ/mol)

CCn1nnc(O)n1 + [H][H] → Cn1nnc(O)n1 + C
Broken: C-C in CCn1nnc(O)n1 358.1, H-H in [H][H] 435.4
Formed: C-H in Cn1nnc(O)n1 399.1, C-H in C 438.0
ΔH = 793.5 - 837.1 = -43.6 kJ/mol

ClCc1cccc(-c2cccs2)c1 + Cl → Clc1cccc(-c2cccs2)c1 + CCl
Broken: C-C in ClCc1cccc(-c2cccs2)c1 421.6, Cl-H in Cl 431.1
Formed: C-Cl in Clc1cccc(-c2cccs2)c1 403.9, C-H in CCl 414.8
ΔH = 852.7 - 818.7 = 34.0 kJ/mol